Calculated bond dissociation enthalpies (gas phase, 298.15 K, some bonds left out, from a machine-learned potential, ±2 kJ/mol):

**CS(=O)(=O)C(O)C(=O)OCCN**

bond,radicals formed,bond dissociation enthalpy (kJ/mol)
C-S,C[S](=O)=O + NCCOC(=O)[CH]O,232
C-S,[CH3] + NCCOC(=O)C(O)[S](=O)=O,299
C-C,CS(=O)(=O)[CH]O + NCCO[C]=O,361
C-C,[CH2]OC(=O)C(O)S(C)(=O)=O + [CH2]N,362
C-N,[CH2]COC(=O)C(O)S(C)(=O)=O + [NH2],373
C-H,CS(=O)(=O)C(O)C(=O)OC[CH]N + [H],379
C-H,CS(=O)(=O)[C](O)C(=O)OCCN + [H],381
C-O,CS(=O)(=O)[CH]C(=O)OCCN + [OH],402
C-O,CS(=O)(=O)C(O)C([O])=O + [CH2]CN,409
N-H,CS(=O)(=O)C(O)C(=O)OCC[NH] + [H],427
C-H,CS(=O)(=O)C(O)C(=O)O[CH]CN + [H],428
C-H,[CH2]S(=O)(=O)C(O)C(=O)OCCN + [H],439
C-O,CS(=O)(=O)C(O)[C]=O + NCC[O],440

**CS(=O)(=O)C(O)C(=O)OCCO**

bond,radicals formed,bond dissociation enthalpy (kJ/mol)
C-S,C[S](=O)=O + O=C([CH]O)OCCO,234
C-S,[CH3] + O=C(OCCO)C(O)[S](=O)=O,299
C-C,CS(=O)(=O)[CH]O + O=[C]OCCO,365
C-H,CS(=O)(=O)[C](O)C(=O)OCCO + [H],382
C-C,[CH2]OC(=O)C(O)S(C)(=O)=O + [CH2]O,383
C-O,CS(=O)(=O)[CH]C(=O)OCCO + [OH],402
C-H,CS(=O)(=O)C(O)C(=O)OC[CH]O + [H],406
C-O,CS(=O)(=O)C(O)C([O])=O + [CH2]CO,411
C-O,[CH2]COC(=O)C(O)S(C)(=O)=O + [OH],411
C-H,CS(=O)(=O)C(O)C(=O)O[CH]CO + [H],427
C-O,CS(=O)(=O)C(O)[C]=O + [O]CCO,442
C-H,[CH2]S(=O)(=O)C(O)C(=O)OCCO + [H],443
O-H,CS(=O)(=O)C(O)C(=O)OCC[O] + [H],461

**CS(=O)(=O)C(O)C(=O)OCCc1ccccc1**

bond,radicals formed,bond dissociation enthalpy (kJ/mol)
C-S,C[S](=O)=O + O=C([CH]O)OCCc1ccccc1,227
C-S,[CH3] + O=C(OCCc1ccccc1)C(O)[S](=O)=O,299
C-C,[CH2]OC(=O)C(O)S(C)(=O)=O + [CH2]c1ccccc1,337
C-C,CS(=O)(=O)[CH]O + O=[C]OCCc1ccccc1,358
C-H,CS(=O)(=O)C(O)C(=O)OC[CH]c1ccccc1 + [H],376
C-H,CS(=O)(=O)[C](O)C(=O)OCCc1ccccc1 + [H],378
C-O,CS(=O)(=O)[CH]C(=O)OCCc1ccccc1 + [OH],394
C-O,CS(=O)(=O)C(O)C([O])=O + [CH2]Cc1ccccc1,404
C-H,CS(=O)(=O)C(O)C(=O)O[CH]Cc1ccccc1 + [H],417
C-O,CS(=O)(=O)C(O)[C]=O + [O]CCc1ccccc1,437
C-H,[CH2]S(=O)(=O)C(O)C(=O)OCCc1ccccc1 + [H],438
C-C,[CH2]COC(=O)C(O)S(C)(=O)=O + [c]1ccccc1,439
C-H,CS(=O)(=O)C(O)C(=O)OCCc1[c]cccc1 + [H],470
C-H,CS(=O)(=O)C(O)C(=O)OCCc1c[c]ccc1 + [H],471
C-H,CS(=O)(=O)C(O)C(=O)OCCc1cc[c]cc1 + [H],472

**CS(=O)(=O)C(O)C(=O)OCCl**

bond,radicals formed,bond dissociation enthalpy (kJ/mol)
C-S,C[S](=O)=O + O=C([CH]O)OCCl,217
C-S,[CH3] + O=C(OCCl)C(O)[S](=O)=O,299
C-Cl,[CH2]OC(=O)C(O)S(C)(=O)=O + [Cl],345
C-C,CS(=O)(=O)[CH]O + O=[C]OCCl,352
C-H,CS(=O)(=O)[C](O)C(=O)OCCl + [H],369
C-O,CS(=O)(=O)C(O)C([O])=O + [CH2]Cl,377
C-O,CS(=O)(=O)[CH]C(=O)OCCl + [OH],389
C-O,CS(=O)(=O)C(O)[C]=O + [O]CCl,411
C-H,CS(=O)(=O)C(O)C(=O)O[CH]Cl + [H],417
C-H,[CH2]S(=O)(=O)C(O)C(=O)OCCl + [H],439